# Bond strengths, computed (isolated molecules, 298.15 K, some bonds left out, ±0.02 eV)

## CC(C)c1cccc(C(=O)CC(F)(F)F)c1

| bond | radicals formed | bond dissociation enthalpy (eV) |
| --- | --- | --- |
| C-F | CC(C)c1cccc(C(=O)C[C](F)F)c1 + [F] (fluorine atom) | 5.487 |
| C-H | CC(C)c1c[c]cc(C(=O)CC(F)(F)F)c1 + [H] (hydrogen atom) | 4.897 |
| C-H | CC(C)c1[c]ccc(C(=O)CC(F)(F)F)c1 + [H] (hydrogen atom) | 4.871 |
| C-H | CC(C)c1cc[c]c(C(=O)CC(F)(F)F)c1 + [H] (hydrogen atom) | 4.852 |
| C-H | CC(C)c1[c]c(C(=O)CC(F)(F)F)ccc1 + [H] (hydrogen atom) | 4.817 |
| C-H | [CH2]C(C)c1cccc(C(=O)CC(F)(F)F)c1 + [H] (hydrogen atom) | 4.414 |
| C-C | C[CH]C (isopropyl radical) + O=C(CC(F)(F)F)c1c[c]ccc1 | 4.403 |
| C-C | CC(C)c1c[c]ccc1 + O=[C]CC(F)(F)F | 4.271 |
| C-H | CC(C)c1cccc(C(=O)[CH]C(F)(F)F)c1 + [H] (hydrogen atom) | 4.266 |
| C-C | [CH2]C(=O)c1cccc(C(C)C)c1 + F[C](F)F | 3.984 |
| C-H | C[C](C)c1cccc(C(=O)CC(F)(F)F)c1 + [H] (hydrogen atom) | 3.772 |
| C-C | CC(C)c1cccc([C]=O)c1 + [CH2]C(F)(F)F | 3.614 |
| C-C | [CH3] (methyl radical) + C[CH]c1cccc(C(=O)CC(F)(F)F)c1 | 3.334 |

## O=C1C=CC(=O)C(CCl)=C1

| bond | radicals formed | bond dissociation enthalpy (eV) |
| --- | --- | --- |
| C-H | O=C1[C]=C(CCl)C(=O)C=C1 + [H] (hydrogen atom) | 4.951 |
| C-H | O=C1[C]=CC(=O)C(CCl)=C1 + [H] (hydrogen atom) | 4.916 |
| C-H | O=C1C=[C]C(=O)C(CCl)=C1 + [H] (hydrogen atom) | 4.907 |
| C-C | O=C1[C]=CC(=O)C=C1 + [CH2]Cl | 4.425 |
| C-H | O=C1C=CC(=O)C([CH]Cl)=C1 + [H] (hydrogen atom) | 3.580 |
| C-Cl | [CH2]C1=CC(=O)C=CC1=O + [Cl] (chlorine atom) | 2.920 |

## CS(=O)(=O)N1CCOC(CO)C1

| bond | radicals formed | bond dissociation enthalpy (eV) |
| --- | --- | --- |
| O-H | CS(=O)(=O)N1CCOC(C[O])C1 + [H] (hydrogen atom) | 4.640 |
| C-H | [CH2]S(=O)(=O)N1CCOC(CO)C1 + [H] (hydrogen atom) | 4.493 |
| C-H | CS(=O)(=O)N1C[CH]OC(CO)C1 + [H] (hydrogen atom) | 4.254 |
| C-H | CS(=O)(=O)N1CCO[C](CO)C1 + [H] (hydrogen atom) | 4.226 |
| C-O | [CH2]C1CN(S(C)(=O)=O)CCO1 + [OH] (hydroxyl radical) | 4.159 |
| C-H | CS(=O)(=O)N1[CH]C(CO)OCC1 + [H] (hydrogen atom) | 4.141 |
| C-H | CS(=O)(=O)N1[CH]COC(CO)C1 + [H] (hydrogen atom) | 4.139 |
| C-H | CS(=O)(=O)N1CCOC([CH]O)C1 + [H] (hydrogen atom) | 4.138 |
| C-C | CS(=O)(=O)N1C[CH]OCC1 + [CH2]O | 3.810 |
| C-S | [CH3] (methyl radical) + O=[S](=O)N1CCOC(CO)C1 | 3.212 |
| N-S | C[S](=O)=O + OCC1C[N]CCO1 | 3.110 |

## CC(C)(C)c1cccc(OP(=O)(O)O)c1

| bond | radicals formed | bond dissociation enthalpy (eV) |
| --- | --- | --- |
| O-P | CC(C)(C)c1cccc(O[P](=O)O)c1 + [OH] (hydroxyl radical) | 5.339 |
| C-H | CC(C)(C)c1cc[c]c(OP(=O)(O)O)c1 + [H] (hydrogen atom) | 5.003 |
| O-H | CC(C)(C)c1cccc(OP([O])(=O)O)c1 + [H] (hydrogen atom) | 4.994 |
| C-H | CC(C)(C)c1[c]c(OP(=O)(O)O)ccc1 + [H] (hydrogen atom) | 4.918 |
| C-H | CC(C)(C)c1c[c]cc(OP(=O)(O)O)c1 + [H] (hydrogen atom) | 4.884 |
| C-H | CC(C)(C)c1[c]ccc(OP(=O)(O)O)c1 + [H] (hydrogen atom) | 4.861 |
| C-O | CC(C)(C)c1c[c]ccc1 + [O]P(=O)(O)O | 4.637 |
| C-H | [CH2]C(C)(C)c1cccc(OP(=O)(O)O)c1 + [H] (hydrogen atom) | 4.430 |
| C-C | C[C](C)C (tert-butyl radical) + O=P(O)(O)Oc1c[c]ccc1 | 4.300 |
| O-P | CC(C)(C)c1cccc([O])c1 + O=[P](O)O | 3.956 |
| C-C | [CH3] (methyl radical) + C[C](C)c1cccc(OP(=O)(O)O)c1 | 3.294 |

## FC(F)(F)Oc1cc(OCc2cnoc2)no1

| bond | radicals formed | bond dissociation enthalpy (eV) |
| --- | --- | --- |
| C-F | [F] (fluorine atom) + F[C](F)Oc1cc(OCc2cnoc2)no1 | 5.533 |
| C-H | FC(F)(F)Oc1[c]c(OCc2cnoc2)no1 + [H] (hydrogen atom) | 5.381 |
| C-H | FC(F)(F)Oc1cc(OCc2[c]onc2)no1 + [H] (hydrogen atom) | 5.154 |
| C-H | FC(F)(F)Oc1cc(OCc2[c]noc2)no1 + [H] (hydrogen atom) | 5.081 |
| C-O | [O]C(F)(F)F + [c]1cc(OCc2cnoc2)no1 | 4.929 |
| C-C | [CH2]Oc1cc(OC(F)(F)F)on1 + [c]1cnoc1 | 4.811 |
| C-O | FC(F)(F)Oc1c[c]no1 + [O]Cc1cnoc1 | 4.776 |
| C-H | FC(F)(F)Oc1cc(O[CH]c2cnoc2)no1 + [H] (hydrogen atom) | 4.039 |
| C-O | F[C](F)F + [O]c1cc(OCc2cnoc2)no1 | 2.972 |
| C-O | [O]c1cc(OC(F)(F)F)on1 + [CH2]c1cnoc1 | 2.700 |

## CC(=O)NCOC(=O)CN(C)C

| bond | radicals formed | bond dissociation enthalpy (eV) |
| --- | --- | --- |
| N-H | CC(=O)[N]COC(=O)CN(C)C + [H] (hydrogen atom) | 4.759 |
| C-H | CC(=O)N[CH]OC(=O)CN(C)C + [H] (hydrogen atom) | 4.271 |
| C-N | CC([NH])=O + [CH2]OC(=O)CN(C)C | 4.262 |
| C-O | CC(=O)NC[O] + CN(C)C[C]=O | 4.252 |
| C-H | [CH2]C(=O)NCOC(=O)CN(C)C + [H] (hydrogen atom) | 4.239 |
| C-N | C[C]=O (acetyl radical) + CN(C)CC(=O)OC[NH] | 4.235 |
| C-H | [CH2]N(C)CC(=O)OCNC(C)=O + [H] (hydrogen atom) | 3.978 |
| C-C | [CH3] (methyl radical) + CN(C)CC(=O)OCN[C]=O | 3.840 |
| C-C | CC(=O)NCO[C]=O + [CH2]N(C)C | 3.626 |
| C-H | CC(=O)NCOC(=O)[CH]N(C)C + [H] (hydrogen atom) | 3.453 |
| C-N | C[N]CC(=O)OCNC(C)=O + [CH3] (methyl radical) | 3.444 |
| C-N | [CH2]C(=O)OCNC(C)=O + C[N]C | 3.187 |

## OCNc1cccc(O)c1

| bond | radicals formed | bond dissociation enthalpy (eV) |
| --- | --- | --- |
| C-H | OCNc1cc[c]c(O)c1 + [H] (hydrogen atom) | 4.959 |
| C-H | OCNc1[c]c(O)ccc1 + [H] (hydrogen atom) | 4.909 |
| C-H | OCNc1[c]ccc(O)c1 + [H] (hydrogen atom) | 4.897 |
| C-H | OCNc1c[c]cc(O)c1 + [H] (hydrogen atom) | 4.883 |
| C-O | OCNc1c[c]ccc1 + [OH] (hydroxyl radical) | 4.844 |
| O-H | [O]CNc1cccc(O)c1 + [H] (hydrogen atom) | 4.624 |
| C-N | [NH]CO + Oc1c[c]ccc1 | 4.399 |
| C-H | O[CH]Nc1cccc(O)c1 + [H] (hydrogen atom) | 4.084 |
| N-H | OC[N]c1cccc(O)c1 + [H] (hydrogen atom) | 3.900 |
| C-O | [OH] (hydroxyl radical) + [CH2]Nc1cccc(O)c1 | 3.899 |
| O-H | [O]c1cccc(NCO)c1 + [H] (hydrogen atom) | 3.771 |
| C-N | [CH2]O + [NH]c1cccc(O)c1 | 3.243 |

## CC(=O)Nc1ncc(Br)cn1

| bond | radicals formed | bond dissociation enthalpy (eV) |
| --- | --- | --- |
| C-N | CC([NH])=O + Brc1cn[c]nc1 | 4.898 |
| C-H | CC(=O)Nc1n[c]c(Br)cn1 + [H] (hydrogen atom) | 4.688 |
| N-H | CC(=O)[N]c1ncc(Br)cn1 + [H] (hydrogen atom) | 4.597 |
| C-H | [CH2]C(=O)Nc1ncc(Br)cn1 + [H] (hydrogen atom) | 4.251 |
| C-N | C[C]=O (acetyl radical) + [NH]c1ncc(Br)cn1 | 3.943 |
| C-C | [CH3] (methyl radical) + O=[C]Nc1ncc(Br)cn1 | 3.849 |
| C-Br | CC(=O)Nc1nc[c]cn1 + [Br] (bromine atom) | 3.598 |